# Computed geometry (isolated molecules, Å, at the energy minimum)

## C=CCOCc1ccncc1, C9H11NO

Rotational constants (GHz): 2.702, 0.571, 0.519

22
C9H11NO
H -0.581 -2.796 -3.753
C -0.599 -1.646 -0.469
C -0.395 -2.485 -1.686
C -0.763 -2.138 -2.916
H 0.095 -3.435 -1.508
C 0.053 1.372 2.131
C 2.093 1.876 0.426
H 1.393 2.241 3.568
C 0.940 1.286 -0.074
H -0.727 1.181 2.857
H 0.369 -1.458 0.012
H 2.926 2.083 -0.233
C 1.244 1.966 2.532
H -1.893 -0.122 1.119
N 2.261 2.221 1.706
H -1.217 -2.188 0.259
O -1.225 -0.429 -0.813
H -1.254 -1.195 -3.104
C -0.113 1.025 0.796
H -2.072 1.207 -0.031
H 0.864 1.020 -1.119
C -1.401 0.415 0.300

## CC(C)(C)[C@@H]1CC[C@@H](S(=O)(=O)NC2CCCCC2)CO1, C15H29NO3S

Rotational constants (GHz): 0.584, 0.156, 0.140

49
C15H29NO3S
C 1.341 1.155 -0.772
C -0.165 -0.734 -1.416
S -1.258 1.780 -1.342
H 1.400 -1.529 -2.667
O 2.459 0.342 -1.061
C -2.569 -0.029 1.901
H 2.898 -3.358 0.434
H -0.958 -1.053 -2.091
H 1.072 1.066 0.288
H -5.084 2.988 1.778
C 1.099 -1.566 -1.619
C -2.579 0.965 3.059
H 4.262 -0.584 -2.567
H -1.548 2.339 0.754
H 2.787 -3.757 -1.285
H -2.429 0.437 4.001
C -3.884 1.755 3.090
C 4.146 -1.631 -2.292
O -0.807 3.137 -1.400
H -1.736 1.657 2.958
H -4.253 1.972 -0.357
C 3.384 -3.238 -0.537
C 3.575 -1.762 -0.881
C -4.131 2.459 1.759
H 4.181 -1.246 1.139
H -4.711 1.066 3.287
H -3.871 2.477 3.907
H -4.947 0.767 0.721
C -2.821 0.657 0.560
H 3.510 -2.115 -3.032
H -3.362 -0.765 2.057
H 5.126 -2.109 -2.336
H 0.391 0.927 -2.683
C 2.232 -1.030 -0.753
H -1.622 -0.569 1.862
C -4.116 1.467 0.599
H 5.518 -1.656 0.060
N -1.656 1.490 0.217
H -0.522 -0.869 -0.390
H 1.918 -1.096 0.302
H 4.354 -3.732 -0.487
H -2.894 -0.092 -0.227
H 4.709 -0.089 -0.088
C 4.555 -1.146 0.118
H -3.365 3.227 1.605
H 0.892 -2.606 -1.366
C 0.153 0.739 -1.632
O -2.307 1.310 -2.194
H 1.631 2.181 -0.980

## CC(C)(C)[C@@H]1CC[C@H](S(=O)(=O)NC2CCCCC2)CO1, C15H29NO3S

Rotational constants (GHz): 0.487, 0.178, 0.150

49
C15H29NO3S
H -2.079 -2.357 -2.412
H 2.323 -4.526 -1.790
C -1.801 -0.983 -0.790
C -0.291 3.624 3.737
H -0.094 -1.596 -3.735
O 0.058 -2.501 -0.519
H 3.630 -2.418 -3.399
H 2.343 -1.199 -0.097
H -2.438 3.493 1.971
H -2.238 -0.680 -2.898
C -0.190 -1.370 -2.674
C -0.038 2.123 3.837
H 3.716 -3.607 -1.213
H -0.591 5.129 2.211
H 0.583 3.896 1.792
C 2.604 -1.151 -1.154
H -0.907 0.261 3.137
C 0.540 -2.446 -1.873
S -2.217 0.740 -0.648
C -0.497 -1.293 -0.046
H 0.499 4.174 4.249
C -1.660 -1.359 -2.274
C 2.544 -2.328 -3.356
H 0.939 1.894 3.401
H 2.221 -0.217 -1.567
H -2.639 -1.507 -0.331
H -0.000 1.808 4.880
H -0.270 1.538 1.135
H 2.266 -1.393 -3.841
H -3.198 1.209 1.259
C 2.076 -2.373 -1.902
N -2.254 0.988 0.971
H -1.493 3.557 0.483
H 2.117 -3.153 -3.931
O -3.554 0.904 -1.129
H -1.229 3.866 4.245
H 0.203 -0.462 -0.166
H 0.241 -0.381 -2.514
C -1.456 3.274 1.535
H -2.082 1.493 3.577
H 0.259 -3.418 -2.296
H 3.692 -1.121 -1.226
C 2.626 -3.635 -1.238
H 2.257 -3.724 -0.217
C -0.382 4.061 2.279
H -0.683 -1.435 1.016
O -1.136 1.494 -1.213
C -1.112 1.332 3.095
C -1.209 1.773 1.641

## Nc1nonc1/C=N/c1nn[nH]n1, C4H4N8O

Rotational constants (GHz): 2.743, 0.376, 0.331

17
C4H4N8O
O -3.860 0.133 0.857
C 1.560 -0.086 -1.004
N 0.484 -0.027 -0.130
H -0.978 0.016 3.462
N -0.811 0.258 2.502
N -3.058 0.094 -0.224
H -0.867 0.047 -1.723
H 0.071 -0.017 2.102
N 1.504 0.009 -2.357
N 3.470 -0.241 -1.692
N -3.125 0.173 2.038
H 4.470 -0.340 -1.736
C -1.874 0.164 1.660
N 2.734 -0.091 -2.778
N 2.799 -0.243 -0.556
C -0.687 0.043 -0.650
C -1.832 0.109 0.230